Molecules relaxed and distorted: calculated positions (Å); atoms in the order of the SMILES, hydrogens last

COC(S)(CB(O)O)OC

Relaxed:
21
positions
C -1.989 -0.389 0.917
O -1.147 0.513 0.213
C -0.201 -0.063 -0.642
S -1.143 -0.690 -2.119
C 0.630 -1.159 0.004
B 1.378 -0.691 1.324
O 1.485 -1.587 2.345
O 1.932 0.540 1.459
O 0.690 0.950 -0.997
C 0.105 2.145 -1.511
H -2.746 0.225 1.396
H -1.435 -0.937 1.678
H -2.468 -1.092 0.235
H -0.146 -1.449 -2.586
H 1.384 -1.463 -0.726
H 0.013 -2.033 0.196
H 1.983 -1.220 3.080
H 1.740 1.065 0.672
H -0.523 1.917 -2.371
H 0.937 2.769 -1.821
H -0.481 2.650 -0.748

3.773 eV higher:
21
positions
C -1.980 -0.388 0.872
O -1.132 0.403 0.417
C -0.196 -0.183 -0.708
S -1.086 -0.544 -2.068
C 0.610 -1.163 0.138
B 1.245 -0.756 1.427
O 1.497 -1.639 2.251
O 2.046 0.434 1.451
O 0.710 0.849 -0.949
C 0.035 1.989 -1.517
H -2.817 0.271 1.480
H -1.577 -0.853 1.660
H -2.515 -1.091 0.161
H -0.141 -1.329 -2.654
H 1.422 -1.375 -0.519
H 0.061 -2.043 0.294
H 1.977 -1.352 3.056
H 1.765 1.008 0.631
H -0.561 1.812 -2.336
H 0.960 2.738 -1.761
H -0.461 2.637 -0.658

N#Cc1ccc(C(=O)C(=O)C(=O)O)cc1

Relaxed:
20
positions
N -4.084 2.930 1.728
C -3.184 2.251 1.466
C -2.070 1.410 1.137
C -1.175 1.023 2.141
C -0.102 0.212 1.822
C 0.081 -0.214 0.504
C 1.252 -1.064 0.201
O 2.031 -1.480 1.029
C 1.515 -1.522 -1.230
O 0.840 -2.354 -1.789
C 2.755 -0.938 -1.912
O 3.320 0.021 -1.474
O 3.080 -1.563 -3.040
C -0.811 0.174 -0.494
C -1.890 0.986 -0.180
H -1.329 1.364 3.154
H 0.608 -0.100 2.574
H 2.432 -2.270 -3.181
H -0.678 -0.162 -1.513
H -2.591 1.293 -0.941

2.555 eV higher:
20
positions
N -4.059 2.977 1.800
C -3.277 2.268 1.445
C -2.147 1.374 1.147
C -1.169 1.109 2.181
C -0.148 0.162 1.824
C 0.140 -0.243 0.431
C 1.172 -1.096 0.254
O 2.076 -1.450 1.010
C 1.554 -1.516 -1.236
O 0.837 -2.338 -1.824
C 2.770 -0.915 -1.913
O 3.336 -0.071 -1.514
O 3.161 -1.601 -3.070
C -0.805 0.126 -0.462
C -1.834 0.990 -0.231
H -1.364 1.327 3.162
H 0.537 -0.083 2.505
H 2.381 -2.297 -3.165
H -0.625 -0.214 -1.535
H -2.533 1.315 -0.914

FCc1nccc(-c2cccs2)n1

0.494 eV higher:
20
positions
F -2.556 0.404 2.973
C -2.969 -0.026 1.737
C -2.008 0.557 0.724
N -2.366 1.670 0.125
C -1.464 2.167 -0.776
C -0.245 1.560 -1.025
C 0.007 0.411 -0.346
C 1.272 -0.418 -0.562
C 1.701 -1.450 0.220
C 2.928 -1.900 -0.279
C 3.449 -1.223 -1.279
S 2.370 -0.023 -1.770
N -0.863 -0.138 0.490
H -3.936 0.383 1.574
H -2.895 -1.068 1.753
H -1.799 3.095 -1.267
H 0.403 2.009 -1.744
H 1.129 -1.868 1.029
H 3.466 -2.770 0.210
H 4.371 -1.411 -1.851

Relaxed:
20
positions
F -2.520 0.400 3.007
C -2.937 -0.010 1.748
C -1.993 0.544 0.720
N -2.369 1.666 0.104
C -1.489 2.163 -0.771
C -0.272 1.561 -1.027
C 0.015 0.379 -0.341
C 1.256 -0.364 -0.534
C 1.689 -1.443 0.196
C 2.941 -1.934 -0.246
C 3.436 -1.224 -1.305
S 2.387 0.044 -1.767
N -0.859 -0.130 0.537
H -3.939 0.376 1.584
H -2.922 -1.097 1.731
H -1.776 3.076 -1.277
H 0.426 1.993 -1.730
H 1.114 -1.846 1.015
H 3.455 -2.773 0.196
H 4.355 -1.382 -1.842

C=C(C)/C=C/c1ccc(Cl)cc1

Relaxed:
23
positions
C -2.254 1.316 2.799
C -1.449 0.364 2.301
C -1.139 -0.882 3.076
C -0.858 0.540 0.981
C -0.028 -0.340 0.394
C 0.594 -0.201 -0.923
C 1.508 -1.174 -1.341
C 2.143 -1.094 -2.574
C 1.860 -0.024 -3.408
Cl 2.644 0.094 -4.946
C 0.952 0.957 -3.025
C 0.328 0.864 -1.792
H -2.707 1.218 3.775
H -2.473 2.213 2.235
H -1.458 -1.770 2.529
H -0.067 -0.975 3.254
H -1.646 -0.871 4.038
H -1.121 1.459 0.470
H 0.230 -1.247 0.928
H 1.727 -2.007 -0.686
H 2.850 -1.850 -2.884
H 0.742 1.781 -3.692
H -0.380 1.631 -1.511

5.497 eV higher:
23
positions
C -2.226 1.385 2.763
C -1.394 0.442 2.244
C -1.055 -0.870 3.187
C -0.894 0.631 0.933
C 0.146 -0.209 0.357
C 0.627 -0.168 -1.116
C 1.471 -1.176 -1.364
C 2.243 -1.101 -2.443
C 1.937 -0.004 -3.539
Cl 2.581 0.299 -4.956
C 1.032 0.998 -3.068
C 0.398 0.908 -1.773
H -2.669 1.280 3.784
H -2.397 2.228 2.341
H -1.606 -1.705 2.592
H -0.059 -0.970 3.251
H -1.568 -0.948 3.972
H -1.083 1.475 0.459
H 0.139 -1.203 0.964
H 1.628 -2.183 -0.763
H 2.785 -1.752 -3.042
H 0.830 1.650 -3.771
H -0.422 1.680 -1.610